Conformers (computed, isolated molecules, atoms numbered as in the SMILES, hydrogens last, from a machine-learned potential, ±0.4 kJ/mol):

COc1cc2cnc(CCO)cc2cn1

| conformer | shape | ΔE (kJ/mol) |
| --- | --- | --- |
| 1 | C1-O2-C3-C4 179°; N7-C8-C9-C10 49°; C8-C9-C10-O11 -72°; C9-C10-O11-H25 48°; hydrogen bond O11-H···N7 2.03 Å | 0.0 |
| 2 | C1-O2-C3-C4 180°; N7-C8-C9-C10 -74°; C8-C9-C10-O11 -65°; C9-C10-O11-H25 63° | 6.4 |
| 3 | C1-O2-C3-C4 -1°; N7-C8-C9-C10 48°; C8-C9-C10-O11 -71°; C9-C10-O11-H25 48°; hydrogen bond O11-H···N7 2.02 Å | 9.4 |
| 4 | C1-O2-C3-C4 -179°; N7-C8-C9-C10 72°; C8-C9-C10-O11 -178°; C9-C10-O11-H25 69° | 10.8 |

COc1cc2cncc(C(C)C)c2cc1B(O)O

| conformer | shape | ΔE (kJ/mol) |
| --- | --- | --- |
| 1 | C1-O2-C3-C4 0°; C8-C9-C10-C11 -101°; C14-C15-B16-O17 179°; C15-B16-O17-H33 0°; C15-B16-O18-H34 -180° | 0.0 |
| 2 | C1-O2-C3-C4 1°; C8-C9-C10-C11 -115°; C14-C15-B16-O17 -11°; C15-B16-O17-H33 -4°; C15-B16-O18-H34 4° | 22.8 |
| 3 | C1-O2-C3-C4 2°; C8-C9-C10-C11 -21°; C14-C15-B16-O17 48°; C15-B16-O17-H33 7°; C15-B16-O18-H34 178° | 26.6 |
| 4 | C1-O2-C3-C4 -1°; C8-C9-C10-C11 -103°; C14-C15-B16-O17 -22°; C15-B16-O17-H33 176°; C15-B16-O18-H34 -178° | 36.4 |

COc1cc2cncnc2cn1

| conformer | shape | ΔE (kJ/mol) |
| --- | --- | --- |
| 1 | C1-O2-C3-C4 180° | 0.0 |
| 2 | C1-O2-C3-C4 -1° | 10.2 |